## Electron affinities of radicals (computed, gas phase, 298.15 K, from a machine-learned potential, ±0.7 kcal/mol)

radical: anion, electron affinity (kcal/mol)
- [CH2]C(=O)NC(=COC(F)(F)F)C(S)Sc1nnno1: [CH2-]C(=O)NC(=COC(F)(F)F)C(S)Sc1nnno1, 60.6
- CC(=O)[N]C(=COC(F)(F)F)C(S)Sc1nnno1: CC(=O)[N-]C(=COC(F)(F)F)C(S)Sc1nnno1, 80.7
- CC(=O)NC(=COC(F)(F)F)C([S])Sc1nnno1: CC(=O)NC(=COC(F)(F)F)C([S-])Sc1nnno1, 84.0
- CC(=O)[N]C(=NC1CCOC1)c1nc([N+](=O)[O-])nc2snnc12: CC(=O)[N-]C(=NC1CCOC1)c1nc([N+](=O)[O-])nc2snnc12, 94.5